Tautomers (calculated, isolated molecules, 298.15 K, machine-learned potential, ±1.5 kJ/mol)

tautomer A: tautomer B; ΔH (A to B) (kJ/mol); ΔG (A to B) (kJ/mol)
OC=C1C=NC(F)=N1: O=Cc1c[nH]c(F)n1; -37; -39
O=CC1C=NC(F)=N1: O=Cc1c[nH]c(F)n1; -72; -69
O=Cc1cnc(F)[nH]1: O=Cc1c[nH]c(F)n1; 9; 9
OC=C1C=NC(O)=N1: O=Cc1c[nH]c(O)n1; -41; -43
O=CC1C=NC(O)=N1: O=Cc1c[nH]c(O)n1; -73; -71
O=CC1C=NC(=O)N1: O=Cc1c[nH]c(O)n1; -33; -30
O=Cc1cnc(O)[nH]1: O=Cc1c[nH]c(O)n1; 12; 11